Geometry (computed, isolated molecules, Å, at the energy minimum):

18
C5H9NO2S
C -0.5098 0.0626 1.5348
H -1.0548 -0.4105 3.2891
O -2.2864 -1.4037 2.1616
H 1.8779 0.4239 -3.0749
S 0.3679 1.1126 -1.3312
C 1.6295 1.3647 -2.5912
H -1.4926 -0.6062 -0.7945
H 2.1174 -0.4438 -0.7115
H -0.7615 1.0495 1.1246
H 2.5165 1.8149 -2.1545
O -0.3495 0.1454 2.9229
H 1.3077 -1.1669 1.4555
H -2.7891 -1.6398 -0.2796
N -2.0372 -1.0147 -0.0547
C 0.7502 -0.4320 0.8905
H 1.2062 2.0442 -3.3259
C -1.6966 -0.8668 1.2399
C 1.2042 -0.0333 -0.3008

Structure: CS/C=C\[C@H](O)C(N)=O

24
C11H9NO3
C 0.0455 0.2006 -1.2722
H -0.8492 -1.9053 2.7604
C -0.4760 -0.7678 -2.1217
H -0.4371 -0.6101 -3.1900
C -1.1250 -2.2020 -0.2771
C -0.6104 -1.2529 0.6161
H -1.4455 -2.6735 -2.3357
O 1.0988 2.2707 -0.9567
H -0.2593 1.7022 -3.6772
N 0.3859 0.6835 1.1612
C 0.4619 0.6195 3.6018
C -0.0331 -0.0634 0.1076
H -1.5694 -3.1167 0.0900
O 1.0137 1.6872 3.7088
C 0.6603 1.4552 -1.7536
H 1.2028 2.6753 -3.4001
O 0.1151 -0.1439 4.6543
C 0.7369 1.7093 -3.2361
H 0.8357 1.5811 1.0810
C 0.0971 0.0116 2.3244
H 0.3987 0.3419 5.4384
H 1.3218 0.9315 -3.7260
C -0.5155 -1.1826 2.0372
C -1.0537 -1.9512 -1.6348

Structure: CC(=O)c1cccc2cc(C(=O)O)[nH]c12

37
C9H17N6O4P
C 0.1015 0.0244 -4.3957
C -0.8116 0.2033 -3.2014
H 2.2711 0.3434 -3.8994
O -0.8964 -0.6638 2.4560
H 0.7937 -3.5372 0.6036
H 1.5417 -0.3914 2.6814
H -1.0553 1.2505 -3.0346
C -1.1229 -0.3815 1.1738
H -2.9328 -0.7724 2.8210
H -0.4350 0.3556 -5.2839
P 1.5036 -1.2357 0.3864
H 0.5460 -2.6634 2.1390
N 3.5010 -0.5565 1.9725
H -1.8243 -1.1388 4.1834
H 0.3437 -1.0312 -4.5069
C -0.7511 -0.2066 -0.9162
C 1.3651 0.8159 -4.2528
H 0.5268 3.5325 -5.0960
O -1.8253 1.1874 5.0330
H -2.5385 2.8217 3.2606
H 3.8432 -0.2063 2.8558
H -1.7367 -0.3607 -3.3121
O -0.0904 -0.3001 -2.0618
N 1.4961 2.0620 -4.4949
N -2.5066 1.8606 2.9738
H -2.6933 1.5899 2.0185
N -2.1952 0.1237 0.6528
H 4.0843 -0.1654 1.2455
C -2.1010 0.9409 3.8731
H 2.1806 -3.1418 1.6287
N -0.1365 -0.6247 0.2466
N -1.9538 0.2358 -0.7310
H 1.9377 0.8709 1.5107
C -2.0185 -0.4871 3.3401
C 1.2064 -2.7954 1.2847
C 2.1022 -0.1794 1.7733
O 0.2806 2.6208 -4.9278

Structure: C[P@](CN)n1c(OCC/C=N\O)nnc1OCC(N)=O

22
C6H12BO2P
P 0.4705 1.3590 -1.0191
C -0.6892 -0.3324 1.0647
H -1.4883 -0.4242 1.7773
H -0.0243 3.7321 -1.1994
H -1.5282 2.7961 -1.0905
H 0.6130 1.8940 -3.3858
H -1.7433 0.2643 -0.7573
H 2.7670 -1.8128 2.3988
H 0.0731 -3.6253 3.0889
H -0.5398 3.0807 0.3563
O 2.0800 -2.4111 2.6923
C 0.1070 1.1240 -2.8044
B 0.8720 -2.1667 2.1021
C -0.3571 -1.2659 -0.0324
C -0.5070 2.8843 -0.7146
O -0.1795 -2.9622 2.4433
H -0.8640 -2.1791 -0.2849
C 0.6477 -1.0246 1.0619
H 1.5021 -0.4056 0.7947
C -0.7357 0.1502 -0.3558
H -0.9639 1.1705 -3.0123
H 0.4879 0.1547 -3.1238

Structure: CP(C)[C@H]1[C@H]2[C@H](B(O)O)[C@H]21

24
C8H7N7O2
C 0.4549 -1.0080 3.0604
C -0.9944 0.7557 1.6343
C 0.2138 -0.1481 -0.4487
H 1.6873 -0.9080 -5.2274
H 1.0298 -1.7196 3.6363
N 1.1128 -0.6505 -3.1677
O -0.2908 0.6207 -1.2565
C 1.7804 -1.2316 -4.2070
H 1.4699 -1.6977 -0.0607
C -0.0708 -0.1142 1.0290
C 1.5186 -1.3595 -2.0884
H -3.5201 4.0982 1.2387
N -2.4034 2.6482 1.5279
N 1.0908 -1.1197 -0.7972
N -1.1734 0.7214 2.9661
N 0.6372 -0.9926 1.7504
N 2.5295 -2.2122 -3.7859
N 2.3631 -2.2991 -2.4133
O -3.1356 3.4410 0.6536
C -1.8131 1.7166 0.8802
H 0.4600 0.1157 -3.1299
C -0.4531 -0.1394 3.6646
H -1.8877 1.6355 -0.1943
H -0.6056 -0.1529 4.7355

Structure: O=C(Nc1nnc[nH]1)c1nccnc1/C=N/O

27
C10H12N2OS2
N -0.0411 -1.8518 0.1237
S 2.7346 2.4391 -1.1643
C 1.3047 0.1119 -0.4863
O 2.1339 -2.5497 0.1918
H -0.3696 4.1205 -1.3103
H -0.5592 -4.2157 0.9246
C 1.6349 3.7761 -1.7254
C 0.0848 -0.4804 -0.1365
H 2.1123 4.7317 -1.5272
C 0.4196 -4.1959 0.4490
C 0.9435 -2.7928 0.2511
H 1.4539 3.6636 -2.7988
C 0.1773 2.2570 -0.7009
H -2.3801 0.5615 2.5612
H 1.1340 -4.7500 1.0492
H -3.3521 -0.9262 2.5682
C -2.4578 -0.4498 2.1722
H -0.9980 -2.1654 0.1930
C -1.0285 1.6752 -0.3534
H 0.3409 -4.6802 -0.5237
C -1.0776 0.3080 -0.0646
N 0.4200 3.6182 -0.9331
S -2.6349 -0.4123 0.3703
H 2.1951 -0.4924 -0.5364
H -1.5812 -1.0264 2.4587
C 1.3270 1.4664 -0.7632
H -1.9363 2.2595 -0.2888

Structure: CSc1cc2c(cc1NC(C)=O)SCN2